## Enthalpies of isomers (calculated, isolated molecules, 298.15 K)

### C9H14N2OS (±0.6 kcal/mol)

| isomer | enthalpy above the lowest of these (kcal/mol) |
| --- | --- |
| CC(=O)NC[C@H](CN)c1cccs1 | 0.0 |
| C[S@](=O)[C@@H](N)Cc1ccc(N)cc1 | 18.5 |
| C[S@](=O)C[C@H](N)c1ccc(N)cc1 | 20.2 |
| C[S@](=O)C[C@H](CN)c1ccncc1 | 28.5 |
| C[S@](=O)[C@@H](CN)Cc1ccncc1 | 28.8 |

### C15H19FSi (±0.3 kcal/mol)

| isomer | enthalpy above the lowest of these (kcal/mol) |
| --- | --- |
| C[Si](C)(C)/C=C/C=C/C=C/c1ccc(F)cc1 | 0.0 |
| C[Si](C)(C)/C=C/C=C\C=C\c1ccc(F)cc1 | 1.4 |
| C[Si](C)(C)/C=C/C=C/C=C\c1ccc(F)cc1 | 2.3 |
| C[Si](C)(C)/C=C/C=C\C=C/c1ccc(F)cc1 | 4.0 |

### C15H21NO (±0.3 kcal/mol)

| isomer | enthalpy above the lowest of these (kcal/mol) |
| --- | --- |
| C=C[C@H](N/C=C\c1ccc(OC)cc1)C(C)C | 0.0 |
| C=C[C@H](N/C=C/c1ccc(OC)cc1)C(C)C | 0.7 |

### C10H13NO3 (±0.6 kcal/mol)

| isomer | enthalpy above the lowest of these (kcal/mol) |
| --- | --- |
| C=C[C@H](CC(C)=O)OC(=O)CCC#N | 0.0 |
| COCC(=O)NCOc1ccccc1 | 0.1 |
| CC(=O)COCOCc1ccncc1 | 13.8 |

### C13H17N (±0.2 kcal/mol)

| isomer | enthalpy above the lowest of these (kcal/mol) |
| --- | --- |
| C=C(/C=C/c1ccc(C)cc1)N(C)C | 0.0 |
| C=C(/C=C\c1ccc(C)cc1)N(C)C | 3.0 |

### C4H7NO3S2 (±0.5 kcal/mol)

| isomer | enthalpy above the lowest of these (kcal/mol) |
| --- | --- |
| CS(=O)(=O)[C@](O)(C#N)CS | 0.0 |
| CS(=O)(=O)C[C@](O)(S)C#N | 0.1 |